A distorted molecule: calculated positions (Å), displacements from the relaxed shape (Å), forces (eV/Å, ±0.009) and work on the way back, half of force times distance (eV); atoms in the order of the SMILES, hydrogens last

## C#CC/C=C\[Si](C)(C)C

23
positions, displacements, forces, work
C -4.085 -0.253 -1.416 -0.116 -0.051 0.001 15.194 6.603 -0.025 1.050
C -2.863 0.277 -1.422 0.000 0.000 0.000 -8.247 -3.592 0.011 0.000
C -1.522 0.864 -1.397 0.000 0.000 0.000 -0.011 0.040 0.017 0.000
C -1.229 1.529 -0.077 0.000 0.000 0.000 -0.046 0.052 0.037 0.000
C -0.240 1.188 0.757 0.000 0.000 0.000 0.011 0.001 0.028 0.000
Si 1.007 -0.196 0.567 0.000 0.000 0.000 0.041 -0.038 0.010 0.000
C 2.071 -0.180 2.102 0.000 0.000 0.000 -0.018 0.002 -0.022 0.000
C 2.096 0.082 -0.929 0.000 0.000 0.000 0.003 0.006 -0.004 0.000
C 0.142 -1.847 0.428 0.000 0.000 0.000 0.003 0.002 -0.007 0.000
H -4.942 -0.625 -1.416 0.000 0.000 0.000 -6.922 -3.011 -0.003 0.000
H -1.449 1.602 -2.200 0.000 0.000 0.000 -0.020 -0.005 -0.012 0.000
H -0.788 0.090 -1.612 0.000 0.000 0.000 0.022 -0.046 -0.012 0.000
H -1.904 2.340 0.177 0.000 0.000 0.000 0.003 -0.013 -0.012 0.000
H -0.172 1.781 1.667 0.000 0.000 0.000 -0.002 -0.012 -0.030 0.000
H 2.830 -0.962 2.062 0.000 0.000 0.000 0.001 0.000 -0.002 0.000
H 2.582 0.777 2.213 0.000 0.000 0.000 0.007 0.002 0.005 0.000
H 1.470 -0.343 2.997 0.000 0.000 0.000 -0.005 0.001 0.011 0.000
H 1.531 0.073 -1.861 0.000 0.000 0.000 0.006 0.001 0.002 0.000
H 2.608 1.042 -0.861 0.000 0.000 0.000 -0.004 -0.002 -0.003 0.000
H 2.856 -0.699 -0.995 0.000 0.000 0.000 -0.007 0.002 0.001 0.000
H 0.871 -2.656 0.352 0.000 0.000 0.000 -0.002 0.008 -0.001 0.000
H -0.510 -1.902 -0.445 0.000 0.000 0.000 -0.002 -0.002 0.001 0.000
H -0.475 -2.032 1.308 0.000 0.000 0.000 -0.007 -0.001 0.010 0.000

Sum of the work: 1.050 eV. Energy above the relaxed shape: 1.075 eV